**Calculated conformers (isolated molecules, atoms numbered as in the SMILES, hydrogens last, machine-learned potential, ±0.1 kcal/mol)**

C=C(/C=N/O)O/N=C(/CNC)c1cc(NO)co1:

conformer: shape | relative energy (kcal/mol)
1: C1-C2-C3-N4 180°; C3-N4-O5-H22 179°; C1-C2-O6-N7 -1°; C2-O6-N7-C8 -180°; N7-C8-C9-N10 -113° | 0.00
2: C1-C2-C3-N4 -180°; C3-N4-O5-H22 -179°; C1-C2-O6-N7 0°; C2-O6-N7-C8 179°; N7-C8-C9-N10 -99° | 0.33
3: C1-C2-C3-N4 180°; C3-N4-O5-H22 -180°; C1-C2-O6-N7 2°; C2-O6-N7-C8 -176°; N7-C8-C9-N10 -10° | 1.24
4: C1-C2-C3-N4 20°; C3-N4-O5-H22 -179°; C1-C2-O6-N7 7°; C2-O6-N7-C8 -174°; N7-C8-C9-N10 110° | 1.97
5: C1-C2-C3-N4 -20°; C3-N4-O5-H22 179°; C1-C2-O6-N7 -7°; C2-O6-N7-C8 177°; N7-C8-C9-N10 106° | 3.42

C=C(/C=N\O)O/N=C(\CNC)c1cc(NO)co1:

1: C1-C2-C3-N4 -175°; C3-N4-O5-H22 -179°; C1-C2-O6-N7 5°; C2-O6-N7-C8 -175°; N7-C8-C9-N10 -67°; hydrogen bond N10-H···O5 2.26 Å | 0.00
2: C1-C2-C3-N4 3°; C3-N4-O5-H22 179°; C1-C2-O6-N7 1°; C2-O6-N7-C8 178°; N7-C8-C9-N10 71° | 0.42
3: C1-C2-C3-N4 176°; C3-N4-O5-H22 180°; C1-C2-O6-N7 -7°; C2-O6-N7-C8 173°; N7-C8-C9-N10 72° | 0.83
4: C1-C2-C3-N4 177°; C3-N4-O5-H22 179°; C1-C2-O6-N7 -7°; C2-O6-N7-C8 174°; N7-C8-C9-N10 68°; hydrogen bond N10-H···O5 2.26 Å | 1.09
5: C1-C2-C3-N4 -174°; C3-N4-O5-H22 180°; C1-C2-O6-N7 5°; C2-O6-N7-C8 -177°; N7-C8-C9-N10 -71° | 1.16

C#CNC(=O)Cc1nnc(N)nc1C(F)(F)F:

1: C2-N3-C4-O5 -179°; N3-C4-C6-C7 180°; C4-C6-C7-N8 93°; N9-C10-N11-H22 -166°; N12-C13-C14-F15 110° | 0.00
2: C2-N3-C4-O5 -2°; N3-C4-C6-C7 -52°; C4-C6-C7-N8 72°; N9-C10-N11-H22 -167°; N12-C13-C14-F15 -5°; hydrogen bond N3-H···N8 2.14 Å | 0.51
3: C2-N3-C4-O5 -2°; N3-C4-C6-C7 -53°; C4-C6-C7-N8 73°; N9-C10-N11-H22 8°; N12-C13-C14-F15 -5°; hydrogen bond N3-H···N8 2.15 Å | 0.59
4: C2-N3-C4-O5 -179°; N3-C4-C6-C7 67°; C4-C6-C7-N8 25°; N9-C10-N11-H22 165°; N12-C13-C14-F15 10° | 1.02